**Bond dissociation enthalpy by substituent, calculated (isolated molecules, 298.15 K, ±2 kJ/mol)**

{"substituent": "ethynyl", "molecule": "C#CCC(C)P(=O)(OC)OC", "product": "C#C[CH]C(C)P(=O)(OC)OC + [H]", "bond_dissociation_enthalpy_kj_per_mol": 369.3}
{"substituent": "acetamido", "molecule": "COP(=O)(OC)C(C)CNC(C)=O", "product": "COP(=O)(OC)C(C)[CH]NC(C)=O + [H]", "bond_dissociation_enthalpy_kj_per_mol": 382.0}
{"substituent": "mercapto", "molecule": "COP(=O)(OC)C(C)CS", "product": "COP(=O)(OC)C(C)[CH]S + [H]", "bond_dissociation_enthalpy_kj_per_mol": 383.5}
{"substituent": "hydroxy", "molecule": "COP(=O)(OC)C(C)CO", "product": "COP(=O)(OC)C(C)[CH]O + [H]", "bond_dissociation_enthalpy_kj_per_mol": 392.7}
{"substituent": "carbamoyl", "molecule": "COP(=O)(OC)C(C)CC(N)=O", "product": "COP(=O)(OC)C(C)[CH]C(N)=O + [H]", "bond_dissociation_enthalpy_kj_per_mol": 393.4}
{"substituent": "nitro", "molecule": "COP(=O)(OC)C(C)C[N+](=O)[O-]", "product": "COP(=O)(OC)C(C)[CH][N+](=O)[O-] + [H]", "bond_dissociation_enthalpy_kj_per_mol": 399.4}
{"substituent": "methyl", "molecule": "CCC(C)P(=O)(OC)OC", "product": "C[CH]C(C)P(=O)(OC)OC + [H]", "bond_dissociation_enthalpy_kj_per_mol": 407.2}
{"substituent": "H", "molecule": "COP(=O)(OC)C(C)C", "product": "[CH2]C(C)P(=O)(OC)OC + [H]", "bond_dissociation_enthalpy_kj_per_mol": 422.7}

{"substituent": "amino", "molecule": "C=CNC(=O)NN", "product": "C=CNC(=O)[N]N + [H]", "bond_dissociation_enthalpy_kj_per_mol": 327.0}
{"substituent": "4-fluorophenyl", "molecule": "C=CNC(=O)Nc1ccc(F)cc1", "product": "C=CNC(=O)[N]c1ccc(F)cc1 + [H]", "bond_dissociation_enthalpy_kj_per_mol": 376.8}
{"substituent": "dimethylphosphino", "molecule": "C=CNC(=O)NP(C)C", "product": "C=CNC(=O)[N]P(C)C + [H]", "bond_dissociation_enthalpy_kj_per_mol": 379.0}
{"substituent": "bromo", "molecule": "C=CNC(=O)NBr", "product": "C=CNC(=O)[N]Br + [H]", "bond_dissociation_enthalpy_kj_per_mol": 393.7}
{"substituent": "methyl", "molecule": "C=CNC(=O)NC", "product": "C=CNC(=O)[N]C + [H]", "bond_dissociation_enthalpy_kj_per_mol": 421.3}
{"substituent": "H", "molecule": "C=CNC(N)=O", "product": "C=CNC([NH])=O + [H]", "bond_dissociation_enthalpy_kj_per_mol": 448.7}

{"substituent": "fluoro", "molecule": "O=C(OCF)C(O)CO", "product": "O=[C]C(O)CO + [O]CF", "bond_dissociation_enthalpy_kj_per_mol": 403.6}
{"substituent": "bromo", "molecule": "O=C(OCBr)C(O)CO", "product": "O=[C]C(O)CO + [O]CBr", "bond_dissociation_enthalpy_kj_per_mol": 411.1}
{"substituent": "chloro", "molecule": "O=C(OCCl)C(O)CO", "product": "O=[C]C(O)CO + [O]CCl", "bond_dissociation_enthalpy_kj_per_mol": 411.3}
{"substituent": "acetoxy", "molecule": "CC(=O)OCOC(=O)C(O)CO", "product": "CC(=O)OC[O] + O=[C]C(O)CO", "bond_dissociation_enthalpy_kj_per_mol": 412.5}
{"substituent": "methoxy", "molecule": "COCOC(=O)C(O)CO", "product": "COC[O] + O=[C]C(O)CO", "bond_dissociation_enthalpy_kj_per_mol": 414.6}
{"substituent": "methylthio", "molecule": "CSCOC(=O)C(O)CO", "product": "CSC[O] + O=[C]C(O)CO", "bond_dissociation_enthalpy_kj_per_mol": 416.8}
{"substituent": "mercapto", "molecule": "O=C(OCS)C(O)CO", "product": "O=[C]C(O)CO + [O]CS", "bond_dissociation_enthalpy_kj_per_mol": 417.1}
{"substituent": "hydroxy", "molecule": "O=C(OCO)C(O)CO", "product": "O=[C]C(O)CO + [O]CO", "bond_dissociation_enthalpy_kj_per_mol": 419.3}
{"substituent": "nitro", "molecule": "O=C(OC[N+](=O)[O-])C(O)CO", "product": "O=[C]C(O)CO + [O]C[N+](=O)[O-]", "bond_dissociation_enthalpy_kj_per_mol": 420.3}
{"substituent": "trifluoromethyl", "molecule": "O=C(OCC(F)(F)F)C(O)CO", "product": "O=[C]C(O)CO + [O]CC(F)(F)F", "bond_dissociation_enthalpy_kj_per_mol": 424.9}
{"substituent": "acetyl", "molecule": "CC(=O)COC(=O)C(O)CO", "product": "CC(=O)C[O] + O=[C]C(O)CO", "bond_dissociation_enthalpy_kj_per_mol": 425.9}
{"substituent": "cyano", "molecule": "N#CCOC(=O)C(O)CO", "product": "N#CC[O] + O=[C]C(O)CO", "bond_dissociation_enthalpy_kj_per_mol": 426.1}
{"substituent": "hydroxymethyl", "molecule": "O=C(OCCO)C(O)CO", "product": "O=[C]C(O)CO + [O]CCO", "bond_dissociation_enthalpy_kj_per_mol": 426.3}
{"substituent": "aminomethyl", "molecule": "NCCOC(=O)C(O)CO", "product": "NCC[O] + O=[C]C(O)CO", "bond_dissociation_enthalpy_kj_per_mol": 426.8}
{"substituent": "ethynyl", "molecule": "C#CCOC(=O)C(O)CO", "product": "C#CC[O] + O=[C]C(O)CO", "bond_dissociation_enthalpy_kj_per_mol": 427.3}
{"substituent": "amino", "molecule": "NCOC(=O)C(O)CO", "product": "NC[O] + O=[C]C(O)CO", "bond_dissociation_enthalpy_kj_per_mol": 427.3}
{"substituent": "formyl", "molecule": "O=CCOC(=O)C(O)CO", "product": "[O]CC=O + O=[C]C(O)CO", "bond_dissociation_enthalpy_kj_per_mol": 429.1}
{"substituent": "vinyl", "molecule": "C=CCOC(=O)C(O)CO", "product": "C=CC[O] + O=[C]C(O)CO", "bond_dissociation_enthalpy_kj_per_mol": 429.1}
{"substituent": "phenyl", "molecule": "O=C(OCc1ccccc1)C(O)CO", "product": "O=[C]C(O)CO + [O]Cc1ccccc1", "bond_dissociation_enthalpy_kj_per_mol": 429.3}
{"substituent": "cyclopropyl", "molecule": "O=C(OCC1CC1)C(O)CO", "product": "O=[C]C(O)CO + [O]CC1CC1", "bond_dissociation_enthalpy_kj_per_mol": 429.4}
{"substituent": "dimethylamino", "molecule": "CN(C)COC(=O)C(O)CO", "product": "CN(C)C[O] + O=[C]C(O)CO", "bond_dissociation_enthalpy_kj_per_mol": 429.6}
{"substituent": "tert-butyl", "molecule": "CC(C)(C)COC(=O)C(O)CO", "product": "CC(C)(C)C[O] + O=[C]C(O)CO", "bond_dissociation_enthalpy_kj_per_mol": 429.8}
{"substituent": "H", "molecule": "COC(=O)C(O)CO", "product": "C[O] + O=[C]C(O)CO", "bond_dissociation_enthalpy_kj_per_mol": 429.8}
{"substituent": "benzyl", "molecule": "O=C(OCCc1ccccc1)C(O)CO", "product": "O=[C]C(O)CO + [O]CCc1ccccc1", "bond_dissociation_enthalpy_kj_per_mol": 430.0}
{"substituent": "isopropyl", "molecule": "CC(C)COC(=O)C(O)CO", "product": "CC(C)C[O] + O=[C]C(O)CO", "bond_dissociation_enthalpy_kj_per_mol": 430.0}
{"substituent": "methyl", "molecule": "CCOC(=O)C(O)CO", "product": "CC[O] + O=[C]C(O)CO", "bond_dissociation_enthalpy_kj_per_mol": 430.6}
{"substituent": "methylsulfonyl", "molecule": "CS(=O)(=O)COC(=O)C(O)CO", "product": "CS(=O)(=O)C[O] + O=[C]C(O)CO", "bond_dissociation_enthalpy_kj_per_mol": 431.3}
{"substituent": "carbamoyl", "molecule": "NC(=O)COC(=O)C(O)CO", "product": "NC(=O)C[O] + O=[C]C(O)CO", "bond_dissociation_enthalpy_kj_per_mol": 431.5}
{"substituent": "acetamido", "molecule": "CC(=O)NCOC(=O)C(O)CO", "product": "CC(=O)NC[O] + O=[C]C(O)CO", "bond_dissociation_enthalpy_kj_per_mol": 431.7}
{"substituent": "carboxy", "molecule": "O=C(O)COC(=O)C(O)CO", "product": "[O]CC(=O)O + O=[C]C(O)CO", "bond_dissociation_enthalpy_kj_per_mol": 431.9}
{"substituent": "ethyl", "molecule": "CCCOC(=O)C(O)CO", "product": "CCC[O] + O=[C]C(O)CO", "bond_dissociation_enthalpy_kj_per_mol": 432.0}
{"substituent": "methoxycarbonyl", "molecule": "COC(=O)COC(=O)C(O)CO", "product": "COC(=O)C[O] + O=[C]C(O)CO", "bond_dissociation_enthalpy_kj_per_mol": 436.4}